Calculated geometry (isolated molecules, Å, at the energy minimum):

25
C8H14O3
C 1.06 0.72 0.49
C -1.02 0.27 -0.89
H -3.88 1.82 0.45
C -2.94 1.79 -0.09
H 1.91 -0.91 -1.11
C 2.37 0.15 0.96
H -0.58 -3.28 0.79
H -2.24 -0.02 0.92
H -0.76 1.12 -1.52
H 3.62 1.21 -0.37
C 3.55 0.47 0.42
H 2.33 -0.58 1.75
H 0.46 1.04 1.34
H 1.23 1.59 -0.15
C 0.27 -0.31 -0.31
O 0.01 -1.36 0.60
H -0.25 -2.79 -0.89
O -1.78 2.03 0.71
H 4.47 0.03 0.77
O 1.00 -0.76 -1.42
H -2.93 2.28 -1.06
C -1.99 0.72 0.17
C -0.68 -2.48 0.06
H -1.48 -0.48 -1.52
H -1.74 -2.26 -0.08
SMILES: C=CC[C@](O)(C[C@@H]1CO1)OC

29
C9H18SSi
C 0.21 0.70 0.57
H -1.43 -2.06 0.41
H 0.80 -2.61 0.04
C -1.13 0.69 0.43
C 3.09 0.66 -0.17
C 1.08 -0.30 -2.24
H 0.63 1.36 1.33
Si 1.48 -0.25 -0.41
H 3.36 0.70 0.89
H -3.89 -0.86 -1.04
C -1.84 -0.13 -0.60
H 1.95 -0.68 -2.79
C -1.17 2.64 2.41
H -1.82 3.28 3.00
H 3.90 0.17 -0.70
H -3.51 -0.74 0.74
S -2.25 1.69 1.34
C -1.88 -1.63 -0.47
H -0.61 1.99 3.07
C -3.14 -0.83 -0.27
H 2.53 -2.49 -0.29
H 0.86 0.70 -2.62
C 1.69 -2.00 0.22
H -1.78 -2.22 -1.37
H 0.24 -0.95 -2.46
H 1.89 -2.01 1.29
H -1.77 0.26 -1.60
H 3.02 1.69 -0.53
H -0.49 3.25 1.82
SMILES: CS/C(=C/[Si](C)(C)C)C1CC1

29
C9H18SSi
H 3.23 -0.75 -2.38
C -1.09 1.87 -1.61
S 1.97 0.08 -0.59
H 0.94 -4.10 -0.38
H -1.84 1.15 -1.96
C 2.45 -1.19 -1.77
H 1.94 -2.34 1.06
H -1.13 -2.59 1.35
H -2.87 3.07 0.83
C 0.34 -3.23 -0.17
C -0.38 0.01 0.73
H -1.43 2.87 -1.89
H 2.85 -2.07 -1.27
H 0.04 4.02 0.58
Si -0.86 1.74 0.24
C -0.15 -3.01 1.23
H 1.36 2.86 0.34
C 0.69 -0.71 0.34
H -0.31 -2.91 -0.97
C 0.94 -2.14 0.69
C 0.39 3.01 0.82
H 0.13 -3.74 1.98
H -0.16 1.67 -2.14
H -3.25 1.35 0.79
C -2.49 2.08 1.08
H 0.53 2.94 1.90
H 1.61 -1.47 -2.41
H -2.39 2.04 2.17
H -1.04 -0.50 1.43
SMILES: CS/C(=C\[Si](C)(C)C)C1CC1

17
C4H7N3O3
N 0.90 2.81 -1.09
C -0.54 -1.60 0.73
O -0.32 2.04 -2.85
N -0.43 -2.64 1.78
N 0.49 0.60 0.35
C 0.28 -0.39 1.11
C 0.15 1.89 -1.74
H 0.34 -0.20 -1.59
H 0.69 -0.38 2.11
H 1.08 3.68 -1.54
H 1.23 2.61 -0.16
O -0.04 -3.75 1.45
H -1.60 -1.35 0.66
H -1.17 0.44 -0.95
C -0.09 0.60 -0.98
H -0.20 -2.05 -0.20
O -0.75 -2.30 2.91
SMILES: NC(=O)C/N=C\C[N+](=O)[O-]

16
C5H6F3NO
O -1.67 -1.60 -1.30
H 0.46 0.09 -1.20
H 2.22 -0.91 0.19
C 0.15 -0.32 -0.25
F 2.14 1.74 1.85
C -1.25 -0.81 -0.18
N 0.62 0.36 0.96
C 1.22 -0.93 0.58
H 0.98 -1.73 1.26
H -1.56 -1.19 0.79
H -1.99 0.44 -1.83
F 0.61 2.56 0.56
C -2.27 -0.31 -1.10
H -3.31 -0.33 -0.80
C 1.40 1.51 0.77
F 2.25 1.45 -0.28
SMILES: FC(F)(F)[N@]1C[C@H]1[C@H]1CO1

16
C5H6F3NO
C -1.96 0.89 -0.77
C 1.66 0.40 0.63
C 0.53 0.67 -0.30
F -0.26 -2.21 -0.77
C 0.63 -1.78 0.12
N 1.25 -0.61 -0.35
F 1.55 -2.73 0.28
C -0.87 0.80 0.19
H -1.74 0.84 -1.83
H -2.96 0.59 -0.48
O -1.46 2.06 -0.11
H -1.09 0.42 1.18
F -0.01 -1.68 1.30
H 0.72 1.27 -1.18
H 2.63 0.83 0.44
H 1.40 0.23 1.66
SMILES: FC(F)(F)[N@]1C[C@@H]1[C@@H]1CO1